Calculated forces (±0.2 kcal/mol/Å), one bond to hydrogen stretched or pressed. Atoms in the order of the SMILES, hydrogens last

| molecule | bond | relaxed length (Å) | length (Å) | force on H, away from its neighbour (kcal/mol/Å) | energy above the relaxed shape (kcal/mol) |
| --- | --- | --- | --- | --- | --- |
| CN(/C=C/[Si](C)(C)C)C[S@@](C)=O | C8–H25 | 1.091 | 1.417 | -102.8 | 22.8 |